## Bonds broken and formed, calculated (isolated molecules, 298.15 K, bond dissociation enthalpies in kJ/mol, ±1.8 kJ/mol)

CSC=CCC=O + hydrogen ([H][H]) -> O=CCC=CS + methane (C)
Broken: S-C in CSC=CCC=O 281, H-H in hydrogen ([H][H]) 435
Formed: S-H in O=CCC=CS 335, C-H in methane (C) 438
ΔH = 716 - 773 = -57 kJ/mol